A distorted molecule, calculated positions (bohr), displacements from the relaxed shape (bohr), forces (hartree/bohr, ±0.00018) and work on the way back, half of force times distance (hartree). Atoms in the order of the SMILES, hydrogens last

C#C/C=C/C=C/C=C\CO:

atom,x (bohr),y (bohr),z (bohr),dx (bohr),dy (bohr),dz (bohr),Fx (hartree/bohr),Fy (hartree/bohr),Fz (hartree/bohr),work (hartree)
C1,8.985,-5.081,1.514,0.000,0.000,0.000,-0.0004,0.0001,0.0000,0.0000
C2,6.856,-4.387,1.966,0.000,0.000,0.000,0.0012,-0.0022,0.0024,0.0000
C3,4.354,-3.598,2.534,0.000,0.000,0.000,-0.0041,0.0249,-0.0323,0.0000
C4,3.118,-1.887,0.961,0.070,0.062,-0.133,-0.0471,-0.0560,0.1097,0.0107
C5,0.507,-1.157,1.673,0.000,0.000,0.000,0.0207,0.0039,-0.0190,0.0000
C6,-0.806,0.493,0.240,0.000,0.000,0.000,-0.0023,0.0001,0.0012,0.0000
C7,-3.364,1.258,0.835,0.000,0.000,0.000,-0.0005,0.0002,-0.0001,0.0000
C8,-4.803,2.893,-0.474,0.000,0.000,0.000,0.0000,0.0005,-0.0005,0.0000
C9,-4.073,4.237,-2.849,0.000,0.000,0.000,-0.0006,-0.0004,0.0006,0.0000
O10,-5.723,3.605,-4.879,0.000,0.000,0.000,-0.0001,0.0003,-0.0002,0.0000
H11,10.852,-5.682,1.100,0.000,0.000,0.000,0.0006,-0.0001,-0.0001,0.0000
H12,3.486,-4.386,4.212,0.000,0.000,0.000,-0.0027,0.0032,-0.0026,0.0000
H13,3.932,-1.173,-0.581,0.000,0.000,0.000,0.0314,0.0271,-0.0588,0.0000
H14,-0.365,-1.941,3.355,0.000,0.000,0.000,0.0043,-0.0017,-0.0005,0.0000
H15,0.097,1.262,-1.430,0.000,0.000,0.000,-0.0005,0.0000,0.0004,0.0000
H16,-4.169,0.404,2.515,0.000,0.000,0.000,-0.0001,0.0000,0.0000,0.0000
H17,-6.705,3.264,0.183,0.000,0.000,0.000,-0.0002,0.0000,0.0001,0.0000
H18,-4.277,6.269,-2.603,0.000,0.000,0.000,0.0000,0.0001,0.0000,0.0000
H19,-2.112,3.866,-3.360,0.000,0.000,0.000,0.0004,-0.0001,-0.0003,0.0000
H20,-5.720,1.800,-5.046,0.000,0.000,0.000,0.0000,-0.0001,0.0001,0.0000

Sum of the work: 0.0107 hartree. Energy above the relaxed shape: 0.0103 hartree